## Tautomeric equilibria (calculated, isolated molecules, 298.15 K, ±0.8 kcal/mol)

{"tautomer_a": "O=CC(OC(F)F)n1ncnc1Cn1cncn1", "tautomer_b": "OC=C(OC(F)F)n1ncnc1Cn1cncn1", "delta_h_a_to_b_kcal_per_mol": 4.1, "delta_g_a_to_b_kcal_per_mol": 5.0}